**Conformers, computed (isolated molecules, atoms numbered as in the SMILES, hydrogens last, machine-learned potential, ±0.4 kJ/mol)**

**CC(=O)N/C=C\C(=O)OCOc1ccccc1**

conformer	shape	energy above the lowest (kJ/mol)
1	C1-C2-N4-C5 178°; C2-N4-C5-C6 179°; C5-C6-C7-O8 1°; C6-C7-O9-C10 176°; C7-O9-C10-O11 -81°; hydrogen bond N4-H···O8 1.96 Å	0.00
2	C1-C2-N4-C5 -179°; C2-N4-C5-C6 -180°; C5-C6-C7-O8 0°; C6-C7-O9-C10 180°; C7-O9-C10-O11 180°; hydrogen bond N4-H···O8 1.97 Å	4.18
3	C1-C2-N4-C5 179°; C2-N4-C5-C6 178°; C5-C6-C7-O8 2°; C6-C7-O9-C10 175°; C7-O9-C10-O11 -82°; hydrogen bond N4-H···O8 1.97 Å	8.99
4	C1-C2-N4-C5 177°; C2-N4-C5-C6 179°; C5-C6-C7-O8 1°; C6-C7-O9-C10 175°; C7-O9-C10-O11 -83°; hydrogen bond N4-H···O8 1.97 Å	9.03
5	C1-C2-N4-C5 -179°; C2-N4-C5-C6 -179°; C5-C6-C7-O8 0°; C6-C7-O9-C10 177°; C7-O9-C10-O11 -84°; hydrogen bond N4-H···O8 1.97 Å	9.31

**CC(=O)N/C=C\C(=O)OCP(C)C**

conformer	shape	energy above the lowest (kJ/mol)
1	C1-C2-N4-C5 178°; C2-N4-C5-C6 180°; C5-C6-C7-O8 1°; C6-C7-O9-C10 -179°; C7-O9-C10-P11 102°; hydrogen bond N4-H···O8 1.96 Å	0.00
2	C1-C2-N4-C5 177°; C2-N4-C5-C6 180°; C5-C6-C7-O8 0°; C6-C7-O9-C10 -180°; C7-O9-C10-P11 -179°; hydrogen bond N4-H···O8 1.96 Å	2.18
3	C1-C2-N4-C5 178°; C2-N4-C5-C6 179°; C5-C6-C7-O8 1°; C6-C7-O9-C10 179°; C7-O9-C10-P11 179°; hydrogen bond N4-H···O8 1.96 Å	7.41
4	C1-C2-N4-C5 179°; C2-N4-C5-C6 180°; C5-C6-C7-O8 0°; C6-C7-O9-C10 -180°; C7-O9-C10-P11 101°; hydrogen bond N4-H···O8 1.96 Å	8.15
5	C1-C2-N4-C5 178°; C2-N4-C5-C6 -180°; C5-C6-C7-O8 0°; C6-C7-O9-C10 179°; C7-O9-C10-P11 -103°; hydrogen bond N4-H···O8 1.96 Å	8.31